A relaxed molecule, calculated positions (Å). Atoms in the order of the SMILES, hydrogens last

## FC(F)(F)/C=C\OCC1CC1

| atom | x (Å) | y (Å) | z (Å) |
| --- | --- | --- | --- |
| F1 | 3.08 | -0.47 | -3.17 |
| C2 | 1.85 | -0.28 | -2.66 |
| F3 | 1.74 | 1.03 | -2.40 |
| F4 | 0.98 | -0.54 | -3.64 |
| C5 | 1.65 | -1.13 | -1.45 |
| C6 | 0.54 | -1.10 | -0.72 |
| O7 | -0.52 | -0.35 | -1.04 |
| C8 | -1.46 | -0.12 | 0.02 |
| C9 | -0.99 | 0.94 | 0.95 |
| C10 | -1.57 | 0.98 | 2.34 |
| C11 | -0.13 | 0.58 | 2.13 |
| H12 | 2.46 | -1.79 | -1.19 |
| H13 | 0.45 | -1.72 | 0.17 |
| H14 | -1.63 | -1.06 | 0.56 |
| H15 | -2.38 | 0.16 | -0.48 |
| H16 | -0.79 | 1.89 | 0.48 |
| H17 | -1.77 | 1.94 | 2.77 |
| H18 | -2.27 | 0.20 | 2.61 |
| H19 | 0.64 | 1.28 | 2.43 |
| H20 | 0.12 | -0.46 | 2.28 |